Computed conformers of NC(=O)CS(=O)(=O)NCCl (isolated molecules, atoms numbered as in the SMILES, hydrogens last, machine-learned potential, ±0.004 eV):

conformer: shape | energy above the lowest (eV)
- 1: H11-N1-C2-O3 -172°; N1-C2-C4-S5 -131°; C2-C4-S5-O6 -177°; C4-S5-N8-C9 -87°; S5-N8-C9-Cl10 77°; hydrogen bond N8-H···O3 2.12 Å | 0.000
- 2: H11-N1-C2-O3 172°; N1-C2-C4-S5 48°; C2-C4-S5-O6 67°; C4-S5-N8-C9 77°; S5-N8-C9-Cl10 -84°; hydrogen bond N1-H···O7 2.13 Å | 0.066
- 3: H11-N1-C2-O3 -170°; N1-C2-C4-S5 -49°; C2-C4-S5-O6 67°; C4-S5-N8-C9 77°; S5-N8-C9-Cl10 -86°; hydrogen bond N1-H···O6 2.13 Å | 0.074
- 4: H11-N1-C2-O3 -10°; N1-C2-C4-S5 -102°; C2-C4-S5-O6 -173°; C4-S5-N8-C9 -67°; S5-N8-C9-Cl10 -141° | 0.161